Computed positions (Å), displacements from the relaxed shape (Å), forces (kcal/mol/Å, ±0.2) and work on the way back, half of force times distance (kcal/mol), distorted molecules. Atoms in the order of the SMILES, hydrogens last

## C=C[C@H](CC(C)=O)OC(=O)CC1CCC1

atom,x (Å),y (Å),z (Å),dx (Å),dy (Å),dz (Å),Fx (kcal/mol/Å),Fy (kcal/mol/Å),Fz (kcal/mol/Å),work (kcal/mol)
C1,-1.912,-3.942,-1.568,0.035,0.023,-0.081,11.9,-176.9,-71.4,-1.1
C2,-2.055,-2.801,-1.092,0.022,-0.101,0.007,-99.3,150.8,3.4,8.7
C3,-1.117,-2.091,-0.250,-0.078,-0.110,0.051,21.9,57.5,-0.6,4.0
C4,-1.682,-1.625,1.142,-0.113,-0.025,0.059,229.6,-174.6,-43.0,12.1
C5,-0.438,-1.012,1.744,0.118,-0.177,-0.168,-161.9,195.3,29.6,29.3
C6,0.492,-1.551,2.593,-0.024,0.086,-0.003,-0.5,-166.3,46.4,7.2
O7,-0.729,0.254,1.905,-0.100,-0.117,-0.110,48.1,-62.0,-19.9,-2.3
O8,-0.767,-0.769,-0.976,-0.048,0.008,0.049,-25.9,12.6,-29.0,0.0
C9,0.471,-0.277,-1.030,-0.092,0.078,-0.076,80.6,-92.3,83.1,10.5
O10,1.351,-0.905,-0.341,-0.074,0.044,0.014,-40.7,43.9,-47.5,-2.1
C11,0.852,1.129,-1.701,0.109,0.172,-0.044,-24.1,-263.9,-133.8,21.1
C12,0.566,1.887,-0.736,0.022,-0.215,-0.063,-64.5,340.0,252.1,45.2
C13,0.868,3.481,-1.033,0.051,-0.055,0.138,-104.2,2.7,-300.5,23.5
C14,1.276,3.845,0.198,-0.126,-0.007,-0.025,62.3,193.6,133.3,6.3
C15,1.579,2.548,0.480,-0.020,0.214,0.048,-20.4,-245.2,86.1,24.0
H16,-1.022,-4.615,-1.402,0.032,-0.083,-0.144,-20.7,22.5,-1.9,1.1
H17,-2.728,-4.432,-2.201,-0.002,0.035,-0.160,29.4,18.4,22.3,1.5
H18,-3.097,-2.246,-1.426,-0.126,-0.110,-0.089,64.0,-24.0,28.4,4.0
H19,-0.133,-2.595,-0.223,0.005,-0.008,-0.007,-14.7,0.4,12.8,0.1
H20,-2.377,-1.009,1.159,0.076,-0.035,0.196,-145.4,120.6,-3.6,8.0
H21,-1.771,-2.561,1.654,0.076,-0.038,0.059,-23.2,-13.7,11.5,0.3
H22,0.979,-2.314,1.946,0.002,0.017,0.051,4.8,-6.2,24.4,-0.6
H23,1.197,-0.957,2.966,-0.072,0.014,-0.038,58.8,65.0,26.4,2.2
H24,-0.025,-2.107,3.617,-0.090,0.112,0.215,26.7,30.4,-72.6,7.3
H25,1.835,0.978,-1.969,0.077,-0.011,0.085,49.3,2.3,-18.4,-1.1
H26,0.156,0.965,-2.482,0.127,-0.070,-0.007,-13.4,32.3,-38.1,1.8
H27,-0.405,2.035,-0.191,0.043,-0.003,0.032,9.9,-33.0,-26.3,0.2
H28,1.654,3.437,-2.169,0.057,-0.099,-0.235,-33.7,8.7,88.5,11.8
H29,-0.068,4.196,-1.675,-0.040,0.073,-0.149,53.0,-45.7,45.8,6.1
H30,0.522,4.337,0.955,-0.116,0.093,0.065,24.5,-22.0,-40.8,3.8
H31,2.243,4.519,0.259,-0.036,0.027,-0.010,-45.0,-18.9,-2.5,-0.6
H32,2.464,2.088,0.149,-0.120,0.078,0.052,43.2,6.2,-1.3,2.4
H33,1.267,1.955,1.480,-0.124,0.040,0.067,19.6,41.4,-42.8,1.8

Sum of the work: 236.4 kcal/mol. Energy above the relaxed shape: 242.1 kcal/mol

## C[S@](=O)[C@@H]1C=CC=CC1=O

atom,x (Å),y (Å),z (Å),dx (Å),dy (Å),dz (Å),Fx (kcal/mol/Å),Fy (kcal/mol/Å),Fz (kcal/mol/Å),work (kcal/mol)
C1,-1.831,0.880,0.225,0.006,-0.018,-0.071,-14.0,10.1,14.6,0.7
S2,-0.812,1.076,1.626,-0.109,-0.059,-0.045,75.3,44.1,39.6,6.3
O3,-0.145,2.452,1.649,0.096,-0.085,0.052,-38.0,-22.0,-2.8,1.0
C4,0.636,0.145,1.069,-0.070,0.052,0.064,-14.4,-15.9,-64.7,2.0
C5,1.361,0.848,-0.234,0.084,0.097,-0.039,-135.1,-168.7,473.7,23.1
C6,1.216,0.322,-1.200,-0.012,0.160,0.199,-44.6,-340.7,-597.2,86.4
C7,0.605,-1.168,-1.610,-0.038,-0.008,-0.048,12.8,29.5,84.8,2.4
C8,0.253,-1.954,-0.552,0.114,-0.097,-0.030,-11.2,49.3,20.3,3.3
C9,0.195,-1.394,0.993,0.018,-0.081,0.156,141.9,236.5,-396.4,39.2
O10,-0.103,-1.982,1.824,0.127,-0.045,0.021,-119.1,-225.0,325.8,-0.9
H11,-2.654,1.605,0.533,-0.004,0.008,0.057,20.2,-17.5,-27.0,0.9
H12,-1.156,1.158,-0.634,0.183,0.027,0.008,-35.5,-13.4,8.1,3.4
H13,-2.229,-0.163,0.420,-0.014,-0.039,0.109,9.9,23.2,-26.9,2.0
H14,1.430,0.143,1.718,0.038,0.024,-0.135,28.1,7.8,59.6,3.4
H15,1.615,1.644,-0.235,-0.075,-0.098,-0.170,140.2,399.7,34.9,27.8
H16,1.669,0.575,-2.266,0.040,-0.087,0.003,-17.5,15.2,54.4,0.9
H17,0.570,-1.559,-2.628,-0.048,0.031,-0.074,1.8,14.4,4.6,0.0
H18,-0.300,-2.851,-0.656,-0.018,-0.007,-0.017,-0.7,-26.7,-5.4,-0.1

Sum of the work: 201.7 kcal/mol. Energy above the relaxed shape: 179.2 kcal/mol

## O=C(O)[C@H](F)CCO

atom,x (Å),y (Å),z (Å),dx (Å),dy (Å),dz (Å),Fx (kcal/mol/Å),Fy (kcal/mol/Å),Fz (kcal/mol/Å),work (kcal/mol)
O1,-1.830,-0.539,0.797,0.000,0.000,0.000,2.7,1.3,-2.9,0.0
C2,-0.852,-1.216,0.623,0.000,0.000,0.000,6.0,-11.0,3.4,0.0
O3,-0.607,-2.302,1.350,0.000,0.000,0.000,-1.5,2.6,-0.9,0.0
C4,0.170,-0.884,-0.453,0.000,0.000,0.000,27.4,-27.8,-0.4,0.0
F5,1.202,-2.026,-0.499,0.094,-0.104,-0.004,-47.1,49.6,3.5,4.8
C6,0.909,0.424,-0.246,0.000,0.000,0.000,7.5,-8.2,0.6,0.0
C7,0.068,1.683,-0.445,0.000,0.000,0.000,-3.1,0.4,-0.3,0.0
O8,-0.720,2.033,0.666,0.000,0.000,0.000,0.8,-0.2,-0.8,0.0
H9,0.207,-2.708,1.023,0.000,0.000,0.000,1.8,0.0,-1.6,0.0
H10,-0.351,-0.888,-1.411,0.000,0.000,0.000,6.0,-6.4,-0.7,0.0
H11,1.363,0.445,0.746,0.000,0.000,0.000,-0.2,0.1,-0.7,0.0
H12,1.714,0.424,-0.984,0.000,0.000,0.000,-0.1,0.4,0.5,0.0
H13,0.747,2.519,-0.604,0.000,0.000,0.000,0.4,-0.9,0.2,0.0
H14,-0.541,1.584,-1.351,0.000,0.000,0.000,0.0,0.0,-0.1,0.0
H15,-1.384,1.345,0.782,0.000,0.000,0.000,-0.4,0.0,0.3,0.0

Sum of the work: 4.8 kcal/mol. Energy above the relaxed shape: 5.5 kcal/mol

## CS(=O)(=O)/C=C/C=C\C=C/C(F)(F)F

atom,x (Å),y (Å),z (Å),dx (Å),dy (Å),dz (Å),Fx (kcal/mol/Å),Fy (kcal/mol/Å),Fz (kcal/mol/Å),work (kcal/mol)
C1,-2.087,2.472,3.021,-0.034,0.067,-0.032,-99.1,-90.3,-3.5,1.3
S2,-1.444,0.808,3.077,-0.004,0.058,0.016,-2.6,-27.8,-166.0,2.1
O3,-2.372,-0.032,2.294,0.029,0.050,-0.103,9.6,22.5,42.9,1.5
O4,-0.895,0.422,4.295,0.120,-0.027,-0.101,9.4,-7.9,69.2,2.8
C5,-0.013,0.867,1.889,-0.006,0.026,-0.166,22.0,17.9,45.9,3.6
C6,0.095,0.165,0.686,0.063,-0.029,-0.197,-154.7,55.4,181.4,23.5
C7,1.182,0.253,0.020,-0.022,0.078,-0.015,84.7,-74.8,-146.3,2.8
C8,1.260,-0.526,-1.171,-0.042,-0.074,-0.014,197.2,129.2,53.5,9.3
C9,0.336,-1.171,-1.739,0.096,0.050,0.038,-201.0,-178.0,-136.9,16.7
C10,0.332,-1.960,-3.030,0.014,-0.139,-0.056,42.7,120.9,85.9,10.5
C11,1.560,-1.710,-3.982,0.034,0.065,-0.125,-80.6,-152.6,193.3,18.4
F12,1.403,-2.526,-4.891,0.102,-0.085,0.101,-26.0,-37.5,-175.6,8.6
F13,1.859,-0.544,-4.167,-0.010,-0.021,0.026,45.7,99.7,-42.6,1.8
F14,2.515,-2.477,-3.297,-0.089,-0.153,-0.016,45.1,44.4,26.5,5.6
H15,-2.323,2.639,1.961,0.015,-0.036,-0.080,-7.8,2.3,16.4,0.8
H16,-2.927,2.451,3.809,-0.005,0.049,0.100,19.1,4.7,-38.6,1.9
H17,-1.380,3.037,3.374,-0.091,-0.033,-0.071,91.2,79.6,39.9,6.9
H18,0.869,1.331,2.421,0.041,-0.058,-0.050,-19.7,-7.1,-21.2,-0.3
H19,-0.895,-0.266,0.642,-0.032,0.071,0.058,3.2,-20.1,-39.0,1.9
H20,2.071,0.682,0.326,0.001,-0.034,-0.072,27.9,26.5,19.4,1.1
H21,2.287,-0.400,-1.725,0.047,-0.021,-0.036,-45.6,-11.2,24.3,1.4
H22,-0.707,-1.388,-1.242,-0.016,-0.059,-0.003,49.8,18.8,-13.0,0.9
H23,-0.612,-2.342,-3.310,-0.098,0.040,0.063,-10.5,-14.4,-16.1,0.3

Sum of the work: 123.4 kcal/mol. Energy above the relaxed shape: 122.5 kcal/mol